Enthalpies of homolysis, computed (gas phase, 298.15 K, from a machine-learned potential, ±3 kJ/mol):

CCC(=O)Nc1cccc(Cc2ccccc2)c1

bond: radicals formed; enthalpy of homolysis (kJ/mol)
C-N: CC[C]=O + [NH]c1cccc(Cc2ccccc2)c1; 347
C-H: CCC(=O)Nc1cccc([CH]c2ccccc2)c1 + [H] (hydrogen atom); 348
C-C: [CH3] (methyl radical) + [CH2]C(=O)Nc1cccc(Cc2ccccc2)c1; 359
C-C: [CH2]C (ethyl radical) + O=[C]Nc1cccc(Cc2ccccc2)c1; 363
C-C: CCC(=O)Nc1c[c]ccc1 + [CH2]c1ccccc1 (benzyl radical); 380
C-C: [CH2]c1cccc(NC(=O)CC)c1 + [c]1ccccc1 (phenyl radical); 380
C-H: C[CH]C(=O)Nc1cccc(Cc2ccccc2)c1 + [H] (hydrogen atom); 388
N-H: CCC(=O)[N]c1cccc(Cc2ccccc2)c1 + [H] (hydrogen atom); 400
C-H: [CH2]CC(=O)Nc1cccc(Cc2ccccc2)c1 + [H] (hydrogen atom); 425
C-N: CCC([NH])=O + [c]1cccc(Cc2ccccc2)c1; 459
C-H: CCC(=O)Nc1c[c]cc(Cc2ccccc2)c1 + [H] (hydrogen atom); 470
C-H: CCC(=O)Nc1cccc(Cc2c[c]ccc2)c1 + [H] (hydrogen atom); 470
C-H: CCC(=O)Nc1cccc(Cc2[c]cccc2)c1 + [H] (hydrogen atom); 471
C-H: CCC(=O)Nc1cccc(Cc2cc[c]cc2)c1 + [H] (hydrogen atom); 472
C-H: CCC(=O)Nc1[c]c(Cc2ccccc2)ccc1 + [H] (hydrogen atom); 473
C-H: CCC(=O)Nc1[c]ccc(Cc2ccccc2)c1 + [H] (hydrogen atom); 474
C-H: CCC(=O)Nc1cc[c]c(Cc2ccccc2)c1 + [H] (hydrogen atom); 474

CCC(=O)Nc1cccc(N(C)C)c1

C-N: CCC(=O)Nc1cccc([N]C)c1 + [CH3] (methyl radical); 294
C-N: CC[C]=O + CN(C)c1cccc([NH])c1; 350
C-C: [CH3] (methyl radical) + [CH2]C(=O)Nc1cccc(N(C)C)c1; 359
C-C: [CH2]C (ethyl radical) + CN(C)c1cccc(N[C]=O)c1; 362
C-H: [CH2]N(C)c1cccc(NC(=O)CC)c1 + [H] (hydrogen atom); 376
C-H: C[CH]C(=O)Nc1cccc(N(C)C)c1 + [H] (hydrogen atom); 388
C-N: CCC(=O)Nc1c[c]ccc1 + C[N]C; 398
N-H: CCC(=O)[N]c1cccc(N(C)C)c1 + [H] (hydrogen atom); 401
C-H: [CH2]CC(=O)Nc1cccc(N(C)C)c1 + [H] (hydrogen atom); 423
C-N: CCC([NH])=O + CN(C)c1c[c]ccc1; 460
C-H: CCC(=O)Nc1[c]c(N(C)C)ccc1 + [H] (hydrogen atom); 466
C-H: CCC(=O)Nc1cc[c]c(N(C)C)c1 + [H] (hydrogen atom); 469
C-H: CCC(=O)Nc1c[c]cc(N(C)C)c1 + [H] (hydrogen atom); 470
C-H: CCC(=O)Nc1[c]ccc(N(C)C)c1 + [H] (hydrogen atom); 477